Distorted molecules, calculated positions (Å) and forces (meV/Å, ±9). Atoms in the order of the SMILES, hydrogens last

C#CC[C@H](O)[C@H](O)c1ccco1

Energy above the relaxed shape: 276 meV

atom x y z Fx Fy Fz
C1 3.435 2.083 0.640 495 90 1
C2 2.368 1.675 0.317 -2375 -633 -119
C3 1.038 1.126 0.003 222 -994 727
C4 1.165 -0.391 -0.277 678 -295 765
O5 2.177 -0.685 -1.247 1034 1199 847
C6 -0.085 -0.995 -0.862 -648 719 -116
O7 -0.345 -0.448 -2.136 -822 196 242
C8 -1.299 -0.774 -0.019 899 -56 164
C9 -2.456 -0.124 -0.221 -106 837 -1893
C10 -3.176 -0.216 0.984 -2356 666 459
C11 -2.443 -0.940 1.829 1169 -560 1726
O12 -1.242 -1.252 1.258 -25 -356 -380
H13 4.367 2.449 0.880 1284 509 353
H14 0.654 1.573 -0.884 -350 518 -675
H15 0.287 1.258 0.818 765 103 -483
H16 1.413 -0.937 0.665 -230 475 -465
H17 2.976 -0.174 -0.939 -1089 -847 -656
H18 0.089 -2.041 -0.956 194 -1076 -24
H19 0.473 -0.475 -2.617 622 -66 -282
H20 -2.729 0.379 -1.164 145 -439 848
H21 -4.177 0.187 1.205 775 -299 -237
H22 -2.504 -1.261 2.877 -283 308 -803

N#CC/C=C/[C@H](C=O)[C@H]1CO1

Energy above the relaxed shape: 6950 meV

atom x y z Fx Fy Fz
N1 0.427 2.579 3.486 -3064 -10282 -3181
C2 0.027 1.359 3.127 2527 12367 3917
C3 -0.633 0.141 2.900 13757 -1499 -4611
C4 -0.357 -0.280 1.341 3361 9337 2243
C5 0.270 0.646 0.478 -3931 -10003 710
C6 0.507 0.228 -0.929 765 8856 3498
C7 -0.053 1.601 -1.643 357 -6011 -4410
O8 -0.588 1.319 -2.719 -475 1752 1408
C9 -0.210 -0.826 -1.255 -2799 -10898 -6374
C10 0.360 -1.904 -2.425 -7068 -202 2943
O11 0.265 -2.245 -1.051 1690 1147 217
H12 -1.485 -0.059 3.056 -11687 -1574 2809
H13 0.057 -0.557 3.501 -1248 356 -710
H14 -0.694 -1.117 1.040 -2314 -5890 -1961
H15 0.662 1.421 0.834 3039 6594 2751
H16 1.529 0.244 -1.146 1677 -325 -509
H17 0.426 2.512 -1.546 556 2259 1240
H18 -1.248 -1.087 -1.315 -621 1849 462
H19 1.219 -1.681 -2.866 3877 707 -1399
H20 -0.437 -2.495 -3.043 1601 1460 954

CP(C)C[C@H](F)CC(=O)O

Energy above the relaxed shape: 1984 meV

atom x y z Fx Fy Fz
C1 0.100 2.510 1.359 -904 1402 -6011
P2 -0.739 1.042 0.659 -1481 -1134 2419
C3 -2.144 1.703 -0.289 3736 124 -4296
C4 0.409 0.476 -0.559 2970 -1952 1119
C5 0.103 -0.873 -1.213 3027 -899 2119
F6 -1.069 -0.824 -1.775 -3160 87 -1952
C7 0.074 -2.096 -0.216 2038 4621 -556
C8 1.427 -2.329 0.299 1701 -3206 1683
O9 2.512 -1.891 -0.014 -1591 -162 464
O10 1.320 -3.467 1.242 2524 1977 -1080
H11 0.955 2.183 1.802 2289 -614 1603
H12 0.438 3.126 0.318 -715 -1039 2887
H13 -0.559 3.104 1.929 -463 600 747
H14 -2.758 2.209 0.322 -2210 1906 2083
H15 -2.680 0.944 -0.841 -28 -339 187
H16 -1.696 2.416 -1.139 -1095 -1084 1727
H17 0.527 1.210 -1.278 251 1450 -1903
H18 1.491 0.340 -0.113 -2093 385 -483
H19 0.902 -1.089 -1.947 -466 176 38
H20 -0.246 -2.916 -0.698 -1103 -2917 -1684
H21 -0.565 -1.859 0.572 -1139 240 1424
H22 2.288 -3.647 1.502 -2085 382 -533

BrCOCc1ccccc1

Energy above the relaxed shape: 2431 meV

atom x y z Fx Fy Fz
Br1 -3.182 -2.133 0.767 379 508 -73
C2 -1.298 -2.196 0.095 -1287 -4564 -2928
O3 -1.138 -1.752 -1.227 264 70 1276
C4 -1.129 -0.313 -1.285 -2226 -1567 -4685
C5 -0.231 0.382 -0.531 9214 794 3262
C6 -0.346 1.013 0.695 -6265 -560 -4
C7 0.578 1.643 1.460 1339 905 -1044
C8 1.880 1.589 0.920 -2272 1828 5038
C9 2.133 0.844 -0.135 5631 -502 -2258
C10 1.214 0.199 -0.827 -5651 1310 741
H11 -1.192 -3.392 0.048 234 3004 242
H12 -0.661 -1.715 0.747 1043 945 1671
H13 -2.057 -0.012 -0.966 -2841 731 266
H14 -1.001 -0.027 -2.400 -341 -776 1697
H15 -1.445 1.004 1.026 1444 388 -63
H16 0.286 2.338 2.260 321 -838 -172
H17 2.536 2.018 1.636 1496 513 -431
H18 3.212 0.817 -0.530 -1631 -150 746
H19 1.407 -0.248 -1.695 1150 -2039 -3281

C#CCCCCOC

Energy above the relaxed shape: 231 meV

atom x y z Fx Fy Fz
C1 1.714 -2.360 1.818 -1309 343 -490
C2 0.666 -2.042 1.269 2545 -911 687
C3 -0.496 -1.673 0.516 -1632 370 440
C4 -1.130 -0.390 1.066 1274 1037 125
C5 -0.124 0.790 1.058 -1058 124 -1868
C6 0.449 1.047 -0.355 -487 861 1263
O7 -0.612 1.253 -1.256 191 -252 -141
C8 -0.106 1.490 -2.551 -1986 -206 -817
H9 2.594 -2.670 2.346 -302 149 -175
H10 -1.265 -2.438 0.628 123 -287 -132
H11 -0.325 -1.556 -0.548 343 -59 -119
H12 -1.985 -0.121 0.475 -412 57 -300
H13 -1.439 -0.496 2.096 -216 -415 249
H14 0.693 0.611 1.702 874 -325 823
H15 -0.618 1.708 1.383 -46 -98 38
H16 1.084 1.946 -0.313 -37 -90 -67
H17 1.071 0.237 -0.679 411 -699 -247
H18 0.515 0.669 -2.920 -74 -44 79
H19 -1.020 1.617 -3.219 1302 -219 731
H20 0.457 2.400 -2.568 497 660 -76

C=C[C@H](S/C=C/CC(=O)O)c1cccs1

Energy above the relaxed shape: 1798 meV

atom x y z Fx Fy Fz
C1 0.141 2.386 -3.881 575 1780 -1072
C2 0.204 2.280 -2.554 -362 -149 -1222
C3 -0.028 0.943 -1.965 -467 -1517 -478
S4 -1.760 0.957 -1.256 270 1135 -273
C5 -1.717 -0.407 -0.193 534 112 -4514
C6 -1.878 -0.323 1.050 -511 -3177 5066
C7 -1.949 -1.580 1.995 4688 474 -3434
C8 -0.877 -1.536 3.070 -1819 5439 -124
O9 -0.403 -0.476 3.483 299 -1056 -1070
O10 -0.791 -2.594 3.755 -617 -4127 -131
C11 1.016 0.627 -0.967 -988 -579 1486
C12 1.686 -0.538 -0.873 2153 136 1804
C13 2.558 -0.572 0.351 677 -4780 -3715
C14 2.390 0.423 1.142 -966 4127 3792
S15 1.146 1.481 0.558 216 766 -543
H16 0.023 1.565 -4.589 -171 12 542
H17 0.306 3.378 -4.370 -169 -942 515
H18 0.409 3.153 -1.929 -191 -479 -41
H19 -0.075 0.084 -2.757 444 1749 1191
H20 -1.614 -1.304 -0.709 216 -1698 -576
H21 -1.943 0.603 1.471 -250 2219 1449
H22 -1.768 -2.530 1.438 -197 777 -17
H23 -2.846 -1.693 2.410 -3597 -195 1995
H24 -0.142 -2.454 4.403 1362 300 1680
H25 1.692 -1.305 -1.609 12 -395 -477
H26 3.275 -1.408 0.542 -745 847 -251
H27 2.812 0.720 2.152 -394 -777 -1578

C=CC[C@H]1C(=O)N[C@H]1NC(C)=O

Energy above the relaxed shape: 1380 meV

atom x y z Fx Fy Fz
C1 0.639 2.604 -0.494 -5313 5863 1368
C2 1.607 1.847 -0.667 5234 -6043 -1096
C3 1.527 0.394 -1.233 -1202 1641 -1464
C4 0.097 0.008 -1.706 980 -1151 847
C5 -0.020 -1.508 -2.110 331 2704 792
O6 0.530 -2.101 -2.971 345 -1620 -1006
N7 -0.902 -1.730 -1.102 -67 -870 -725
C8 -0.951 -0.354 -0.659 767 -399 3393
N9 -0.431 -0.216 0.820 -5959 -4825 -3259
C10 -1.203 -0.938 1.743 1426 1185 1607
C11 -0.748 -0.659 3.218 950 -2450 -1512
O12 -2.114 -1.702 1.479 513 596 -613
H13 0.803 3.641 -0.075 -225 -1273 -450
H14 -0.428 2.418 -0.740 960 -194 57
H15 2.635 2.066 -0.363 -394 440 -88
H16 2.174 0.325 -2.134 -268 62 526
H17 1.892 -0.330 -0.541 272 -440 650
H18 -0.308 0.634 -2.450 -164 905 -921
H19 -1.401 -2.587 -0.910 -236 414 456
H20 -1.939 0.094 -0.668 -17 67 -273
H21 0.236 0.422 0.920 3081 3050 1409
H22 0.113 -0.021 3.134 12 761 593
H23 -1.572 -0.355 3.822 -370 611 320
H24 -0.346 -1.625 3.660 -653 968 -610

CC(=O)[C@H](O)CCCl

Energy above the relaxed shape: 8616 meV

atom x y z Fx Fy Fz
C1 -0.574 2.034 0.513 -3536 6053 -6006
C2 -0.086 1.507 -0.804 1174 -12386 38494
O3 -0.042 1.644 -1.773 15 9121 -38465
C4 0.592 -0.031 -0.431 2113 4257 -2218
O5 1.053 -0.642 -1.636 -925 399 1543
C6 -0.267 -0.736 0.362 -10591 5538 145
C7 -0.023 -1.968 0.513 7474 -13071 1005
Cl8 1.302 -2.082 1.929 517 70 226
H9 -1.600 1.746 0.718 237 -156 192
H10 -0.680 3.232 -0.012 -245 -2534 2148
H11 0.056 2.178 1.275 2438 -314 2666
H12 1.367 0.202 0.197 2844 677 1143
H13 0.708 0.018 -2.233 118 59 -1260
H14 -1.270 -0.899 -0.254 865 596 330
H15 -0.800 -0.411 1.318 1456 866 -1136
H16 0.669 -2.505 -0.289 -1993 1233 1225
H17 -0.560 -2.714 1.013 -1961 -410 -33